**Conformers, computed (isolated molecules, atoms numbered as in the SMILES, hydrogens last, from a machine-learned potential, ±0.4 kJ/mol)**

**CC/C=C/C(=O)OCCC#N**

{"conformer": "1", "shape": "C1-C2-C3-C4 1°; C3-C4-C5-O6 1°; C4-C5-O7-C8 -180°; C5-O7-C8-C9 -78°; O7-C8-C9-C10 -59°", "energy_above_the_lowest_kj_per_mol": 0.0}
{"conformer": "2", "shape": "C1-C2-C3-C4 -121°; C3-C4-C5-O6 -1°; C4-C5-O7-C8 -180°; C5-O7-C8-C9 -78°; O7-C8-C9-C10 -61°", "energy_above_the_lowest_kj_per_mol": 0.7}
{"conformer": "3", "shape": "C1-C2-C3-C4 118°; C3-C4-C5-O6 -2°; C4-C5-O7-C8 -180°; C5-O7-C8-C9 -79°; O7-C8-C9-C10 -61°", "energy_above_the_lowest_kj_per_mol": 0.9}
{"conformer": "4", "shape": "C1-C2-C3-C4 119°; C3-C4-C5-O6 0°; C4-C5-O7-C8 -179°; C5-O7-C8-C9 -80°; O7-C8-C9-C10 -173°", "energy_above_the_lowest_kj_per_mol": 1.1}
{"conformer": "5", "shape": "C1-C2-C3-C4 -119°; C3-C4-C5-O6 1°; C4-C5-O7-C8 -179°; C5-O7-C8-C9 -79°; O7-C8-C9-C10 -173°", "energy_above_the_lowest_kj_per_mol": 1.1}

**CC/C=C\C(=O)OCCC#N**

{"conformer": "1", "shape": "C1-C2-C3-C4 -99°; C3-C4-C5-O6 11°; C4-C5-O7-C8 -180°; C5-O7-C8-C9 79°; O7-C8-C9-C10 60°", "energy_above_the_lowest_kj_per_mol": 0.0}
{"conformer": "2", "shape": "C1-C2-C3-C4 -99°; C3-C4-C5-O6 10°; C4-C5-O7-C8 -178°; C5-O7-C8-C9 -79°; O7-C8-C9-C10 -173°", "energy_above_the_lowest_kj_per_mol": 0.0}
{"conformer": "3", "shape": "C1-C2-C3-C4 -96°; C3-C4-C5-O6 8°; C4-C5-O7-C8 180°; C5-O7-C8-C9 -78°; O7-C8-C9-C10 -60°", "energy_above_the_lowest_kj_per_mol": 0.1}
{"conformer": "4", "shape": "C1-C2-C3-C4 100°; C3-C4-C5-O6 -9°; C4-C5-O7-C8 -179°; C5-O7-C8-C9 -80°; O7-C8-C9-C10 -173°", "energy_above_the_lowest_kj_per_mol": 0.2}
{"conformer": "5", "shape": "C1-C2-C3-C4 99°; C3-C4-C5-O6 -11°; C4-C5-O7-C8 180°; C5-O7-C8-C9 180°; O7-C8-C9-C10 180°", "energy_above_the_lowest_kj_per_mol": 2.2}

**CC/C=C/C(=O)OCOC(F)(F)F**

{"conformer": "1", "shape": "C1-C2-C3-C4 119°; C3-C4-C5-O6 0°; C4-C5-O7-C8 178°; C5-O7-C8-O9 -83°; O7-C8-O9-C10 -88°", "energy_above_the_lowest_kj_per_mol": 0.0}
{"conformer": "2", "shape": "C1-C2-C3-C4 -119°; C3-C4-C5-O6 -175°; C4-C5-O7-C8 -174°; C5-O7-C8-O9 82°; O7-C8-O9-C10 85°", "energy_above_the_lowest_kj_per_mol": 1.0}
{"conformer": "3", "shape": "C1-C2-C3-C4 -120°; C3-C4-C5-O6 175°; C4-C5-O7-C8 175°; C5-O7-C8-O9 -83°; O7-C8-O9-C10 -86°", "energy_above_the_lowest_kj_per_mol": 1.1}
{"conformer": "4", "shape": "C1-C2-C3-C4 0°; C3-C4-C5-O6 179°; C4-C5-O7-C8 179°; C5-O7-C8-O9 177°; O7-C8-O9-C10 89°", "energy_above_the_lowest_kj_per_mol": 5.5}

**CC/C=C\C(=O)OCOC(F)(F)F**

{"conformer": "1", "shape": "C1-C2-C3-C4 -95°; C3-C4-C5-O6 9°; C4-C5-O7-C8 -177°; C5-O7-C8-O9 82°; O7-C8-O9-C10 86°", "energy_above_the_lowest_kj_per_mol": 0.0}
{"conformer": "2", "shape": "C1-C2-C3-C4 -101°; C3-C4-C5-O6 8°; C4-C5-O7-C8 -178°; C5-O7-C8-O9 82°; O7-C8-O9-C10 87°", "energy_above_the_lowest_kj_per_mol": 0.1}
{"conformer": "3", "shape": "C1-C2-C3-C4 -100°; C3-C4-C5-O6 -163°; C4-C5-O7-C8 -178°; C5-O7-C8-O9 83°; O7-C8-O9-C10 87°", "energy_above_the_lowest_kj_per_mol": 4.7}
{"conformer": "4", "shape": "C1-C2-C3-C4 -95°; C3-C4-C5-O6 9°; C4-C5-O7-C8 -180°; C5-O7-C8-O9 -180°; O7-C8-O9-C10 -90°", "energy_above_the_lowest_kj_per_mol": 5.3}
{"conformer": "5", "shape": "C1-C2-C3-C4 -98°; C3-C4-C5-O6 11°; C4-C5-O7-C8 -180°; C5-O7-C8-O9 178°; O7-C8-O9-C10 92°", "energy_above_the_lowest_kj_per_mol": 5.3}

**CC/C=C/C(=O)OCP(C)C**

{"conformer": "1", "shape": "C1-C2-C3-C4 -2°; C3-C4-C5-O6 -1°; C4-C5-O7-C8 179°; C5-O7-C8-P9 -102°; O7-C8-P9-C10 -51°", "energy_above_the_lowest_kj_per_mol": 0.0}
{"conformer": "2", "shape": "C1-C2-C3-C4 117°; C3-C4-C5-O6 -1°; C4-C5-O7-C8 179°; C5-O7-C8-P9 -101°; O7-C8-P9-C10 -52°", "energy_above_the_lowest_kj_per_mol": 0.6}
{"conformer": "3", "shape": "C1-C2-C3-C4 -120°; C3-C4-C5-O6 179°; C4-C5-O7-C8 178°; C5-O7-C8-P9 -102°; O7-C8-P9-C10 -50°", "energy_above_the_lowest_kj_per_mol": 2.9}
{"conformer": "4", "shape": "C1-C2-C3-C4 119°; C3-C4-C5-O6 0°; C4-C5-O7-C8 180°; C5-O7-C8-P9 180°; O7-C8-P9-C10 -51°", "energy_above_the_lowest_kj_per_mol": 3.2}
{"conformer": "5", "shape": "C1-C2-C3-C4 0°; C3-C4-C5-O6 -180°; C4-C5-O7-C8 -180°; C5-O7-C8-P9 180°; O7-C8-P9-C10 51°", "energy_above_the_lowest_kj_per_mol": 4.9}

**CC/C=C/C(=O)OC[S@](C)=O**

{"conformer": "1", "shape": "C1-C2-C3-C4 1°; C3-C4-C5-O6 1°; C4-C5-O7-C8 -180°; C5-O7-C8-S9 -88°; O7-C8-S9-C10 -64°", "energy_above_the_lowest_kj_per_mol": 0.0}
{"conformer": "2", "shape": "C1-C2-C3-C4 -1°; C3-C4-C5-O6 174°; C4-C5-O7-C8 178°; C5-O7-C8-S9 -105°; O7-C8-S9-C10 54°", "energy_above_the_lowest_kj_per_mol": 0.2}
{"conformer": "3", "shape": "C1-C2-C3-C4 -1°; C3-C4-C5-O6 -1°; C4-C5-O7-C8 -179°; C5-O7-C8-S9 85°; O7-C8-S9-C10 -171°", "energy_above_the_lowest_kj_per_mol": 0.5}
{"conformer": "4", "shape": "C1-C2-C3-C4 -120°; C3-C4-C5-O6 1°; C4-C5-O7-C8 -180°; C5-O7-C8-S9 -87°; O7-C8-S9-C10 -64°", "energy_above_the_lowest_kj_per_mol": 0.8}
{"conformer": "5", "shape": "C1-C2-C3-C4 -121°; C3-C4-C5-O6 0°; C4-C5-O7-C8 -179°; C5-O7-C8-S9 85°; O7-C8-S9-C10 -169°", "energy_above_the_lowest_kj_per_mol": 1.3}